## Deprotonation enthalpies (computed, isolated molecules, 298.15 K, ±2 kJ/mol)

### C#Cc1cccc(F)n1

ion formed,atom,deprotonation enthalpy (kJ/mol)
[C-]#Cc1cccc(F)n1,C,1524.9

### N#CCOc1cccc(C=O)c1

ion formed,atom,deprotonation enthalpy (kJ/mol)
N#C[CH-]Oc1cccc(C=O)c1,C,1495.9

### COCNC(=O)CC(F)(F)F

ion formed,atom,deprotonation enthalpy (kJ/mol)
COC[N-]C(=O)CC(F)(F)F,N,1453.9
COCNC(=O)[CH-]C(F)(F)F,C,1470.0